## Geometry (calculated, gas phase, Å, at the energy minimum)

15
C4H9NO
C 0.0919 -0.9180 -0.9187
C -0.7162 1.9198 0.2679
C 0.7163 -0.2808 0.2904
C 0.3327 1.0201 0.8465
H -0.2612 2.6407 -0.4112
H -1.2082 2.4723 1.0672
O -0.1181 -0.1971 1.4558
N -0.1246 -2.3544 -0.7783
H -0.6738 -2.5254 0.0551
H -0.8680 -0.4535 -1.1317
H -1.4737 1.3582 -0.2704
H 0.7585 -2.8290 -0.6412
H 1.0899 1.5284 1.4359
H 0.7349 -0.7472 -1.7837
H 1.7198 -0.6341 0.5162

Structure: C[C@H]1O[C@H]1CN